# Geometry and vibrations, calculated (gas phase, Å, at the energy minimum)

## NC(=O)[C@H](O)/C=C/CCO, C6H11NO3

21
C6H11NO3
H 0.848 -1.493 -0.407
H -0.412 0.426 1.418
C -1.333 -1.490 -0.143
O 1.334 1.730 0.873
H 2.165 0.317 -1.344
C -1.441 -1.362 1.386
C -0.046 -0.924 -0.640
C 1.444 2.157 -0.482
O -1.476 -2.842 -0.484
H 1.368 1.402 -2.480
H 2.382 2.692 -0.639
H 2.107 1.203 1.084
H 0.627 2.861 -0.629
H -1.068 -0.118 2.927
N -1.005 -0.209 1.930
H -2.162 -0.896 -0.551
C 1.319 0.997 -1.468
C 0.038 0.268 -1.229
H -1.858 -3.258 0.303
O -1.950 -2.270 2.024
H -0.879 0.808 -1.448

Harmonic vibrations (cm^-1): 59, 78, 88, 122, 148, 220, 278, 300, 316, 363, 384, 446, 472, 500, 524, 568, 603, 670, 738, 804, 884, 892, 938, 992, 1000, 1084, 1090, 1106, 1112, 1166, 1184, 1255, 1260, 1297, 1322, 1340, 1364, 1390, 1403, 1417, 1453, 1485, 1516, 1635, 1725, 1757, 2985, 3032, 3045, 3080, 3109, 3129, 3150, 3541, 3685, 3696, 3835
Zero-point energy: 461 kJ/mol
Entropy at 298.15 K (vibrations below 60 cm^-1 counted as 60): 431.0 J/(mol K)
Rotational constants (GHz): 2.324, 0.754, 0.596

## N#C[C@](O)(CC=O)CC(=O)O, C6H7NO4

18
C6H7NO4
H 0.522 -1.284 -0.612
H -1.219 -3.472 1.352
O 1.145 0.152 -2.369
H 1.151 -0.840 0.976
O -0.558 1.192 1.398
O -0.529 -2.997 0.871
H 2.163 1.867 -2.157
C -1.366 0.642 -0.762
H -1.223 0.611 1.795
O -1.715 -1.276 1.663
C 0.259 -0.841 0.345
H 1.736 1.487 0.325
N -2.277 0.681 -1.472
C 0.906 1.496 -0.386
C -0.776 -1.692 1.027
C 1.443 1.141 -1.745
C -0.205 0.608 0.165
H 0.544 2.526 -0.414

Harmonic vibrations (cm^-1): 47, 86, 92, 116, 129, 186, 223, 229, 316, 350, 382, 426, 531, 548, 585, 628, 648, 672, 712, 778, 784, 903, 908, 950, 1004, 1094, 1133, 1158, 1188, 1246, 1305, 1313, 1374, 1415, 1426, 1446, 1455, 1467, 1784, 1797, 2287, 2950, 3045, 3065, 3091, 3145, 3701, 3762
Zero-point energy: 346 kJ/mol
Entropy at 298.15 K (vibrations below 60 cm^-1 counted as 60): 435.4 J/(mol K)
Rotational constants (GHz): 1.596, 0.814, 0.744

## CP(C)[C@H]1CC[C@H](OCc2ccncn2)NC1, C12H20N3OP

37
C12H20N3OP
H 2.687 -3.379 4.293
H -0.741 -1.691 -0.177
O -1.423 0.610 -1.071
C -0.248 -1.286 1.895
H 4.026 -1.789 1.798
C -1.031 -0.995 0.615
H 0.998 0.018 -0.803
C -2.412 0.960 -3.593
H 4.555 -1.529 3.471
C -1.466 1.966 -1.466
C -0.731 0.410 0.135
H 4.174 -0.145 2.457
P 2.159 -1.232 3.308
H -0.621 -0.647 2.702
C -2.953 1.205 -4.845
H -2.940 4.432 -4.866
N 0.688 0.650 -0.071
C 1.248 -1.023 1.710
H 1.001 -3.326 3.797
H -0.463 2.398 -1.484
H -2.071 2.552 -0.766
N -3.149 2.437 -5.319
C 3.888 -1.170 2.687
H -3.240 0.389 -5.496
H 1.652 -1.745 0.987
N -2.261 3.314 -3.283
H 1.148 1.124 1.898
C -2.788 3.426 -4.500
H 2.271 -3.582 2.580
H -1.068 1.136 0.889
C -2.073 2.070 -2.831
H 2.505 0.572 0.929
C 2.013 -3.055 3.501
H -0.422 -2.317 2.205
C 1.453 0.389 1.148
H -2.261 -0.039 -3.216
H -2.103 -1.108 0.780

Harmonic vibrations (cm^-1): 17, 30, 40, 55, 88, 112, 146, 156, 193, 200, 213, 225, 239, 248, 270, 293, 324, 361, 372, 433, 441, 487, 500, 517, 571, 647, 688, 692, 727, 758, 776, 809, 826, 848, 854, 861, 874, 890, 917, 940, 965, 982, 985, 1008, 1011, 1021, 1046, 1064, 1092, 1095, 1108, 1137, 1146, 1163, 1186, 1194, 1208, 1227, 1252, 1267, 1288, 1306, 1314, 1325, 1329, 1334, 1344, 1365, 1380, 1391, 1396, 1421, 1433, 1466, 1471, 1476, 1477, 1485, 1492, 1493, 1503, 1507, 1512, 1604, 1634, 2970, 2981, 3014, 3018, 3021, 3023, 3028, 3034, 3071, 3083, 3093, 3096, 3109, 3110, 3128, 3130, 3175, 3190, 3235, 3480
Zero-point energy: 829 kJ/mol
Entropy at 298.15 K (vibrations below 60 cm^-1 counted as 60): 559.8 J/(mol K)
Rotational constants (GHz): 1.593, 0.131, 0.127

## CP(C)[C@H]1CC[C@@H](OCc2ccncn2)NC1, C12H20N3OP

37
C12H20N3OP
C -0.918 -0.974 1.574
C -2.434 -0.904 -0.379
C -1.434 -1.773 0.373
N 2.696 2.459 -1.016
N -1.793 0.330 -0.822
H -0.280 -3.804 -2.601
H 0.559 0.198 0.540
C 1.566 2.675 -0.335
H -1.793 -3.745 -1.678
H -1.751 -0.805 2.264
C -0.342 0.370 1.131
H -0.163 -1.535 2.126
C 3.826 2.827 -0.417
H -1.959 -2.667 0.726
C 0.299 2.263 -1.035
H 0.829 -3.572 1.230
C 0.419 -3.853 0.260
H 1.189 -4.407 -0.275
O -0.844 2.372 -0.207
H -2.828 -1.420 -1.253
H 0.153 2.929 -1.887
H 0.414 1.253 -1.430
H 2.905 4.069 2.415
H -2.183 1.455 0.931
P -0.018 -2.342 -0.697
H -0.066 0.973 1.997
C -1.344 1.147 0.292
C -0.957 -3.150 -2.053
H -1.331 -2.401 -2.750
H -3.284 -0.706 0.294
C 1.578 3.266 0.922
H 0.660 3.450 1.456
H -2.444 0.881 -1.368
H -0.444 -4.503 0.414
H 4.740 2.648 -0.968
N 3.960 3.388 0.784
C 2.818 3.606 1.441

Harmonic vibrations (cm^-1): 23, 32, 37, 52, 67, 159, 164, 180, 196, 197, 229, 233, 251, 278, 290, 316, 364, 372, 375, 449, 468, 487, 498, 567, 598, 627, 687, 691, 725, 745, 759, 813, 825, 834, 851, 857, 875, 899, 917, 947, 962, 962, 985, 988, 1008, 1020, 1035, 1054, 1074, 1087, 1092, 1116, 1152, 1168, 1185, 1200, 1206, 1226, 1250, 1281, 1298, 1312, 1312, 1318, 1326, 1329, 1354, 1367, 1373, 1386, 1401, 1420, 1428, 1466, 1470, 1476, 1476, 1484, 1490, 1497, 1499, 1506, 1518, 1604, 1632, 2927, 2966, 3010, 3018, 3021, 3022, 3052, 3053, 3073, 3092, 3103, 3108, 3108, 3108, 3123, 3128, 3174, 3188, 3227, 3516
Zero-point energy: 830 kJ/mol
Entropy at 298.15 K (vibrations below 60 cm^-1 counted as 60): 551.1 J/(mol K)
Rotational constants (GHz): 0.733, 0.229, 0.208

## C=CC[C@H](C=C)C[C@H](S)C=C, C10H16S

27
C10H16S
C 1.219 1.131 2.261
C 0.192 1.685 1.325
H 1.776 0.393 4.155
H 0.512 2.670 0.977
H -1.614 -0.387 0.949
H -1.264 2.353 -2.784
H -1.934 1.718 -0.537
C 0.991 0.790 3.528
C -0.627 -0.554 0.508
H 1.275 -2.353 -0.516
H -1.377 -1.101 -1.437
H 0.932 0.622 -0.393
C 0.568 -1.927 -1.220
S -1.620 -3.006 0.009
H -0.756 1.821 1.853
C -0.035 0.795 0.091
H 2.216 0.999 1.851
C -0.757 -1.536 -0.655
H 0.193 -1.366 -3.214
H -0.004 -1.002 1.285
H 1.863 -2.088 -2.876
C -0.577 1.843 -2.124
H 0.009 0.903 3.971
H 0.414 1.626 -2.503
C 0.894 -1.786 -2.504
C -0.930 1.492 -0.888
H -1.560 -3.733 -1.113

Harmonic vibrations (cm^-1): 28, 62, 75, 80, 87, 95, 151, 197, 236, 253, 284, 296, 315, 353, 387, 425, 471, 520, 638, 653, 700, 811, 837, 852, 903, 921, 934, 937, 939, 950, 973, 1018, 1020, 1024, 1049, 1055, 1108, 1121, 1144, 1188, 1230, 1243, 1271, 1293, 1308, 1318, 1326, 1331, 1351, 1371, 1382, 1458, 1461, 1464, 1489, 1493, 1685, 1690, 1696, 2705, 3020, 3023, 3034, 3070, 3073, 3088, 3124, 3135, 3141, 3142, 3145, 3152, 3233, 3235, 3237
Zero-point energy: 607 kJ/mol
Entropy at 298.15 K (vibrations below 60 cm^-1 counted as 60): 490.4 J/(mol K)
Rotational constants (GHz): 1.000, 0.608, 0.470

## C=CC[C@H](C=C)C[C@@H](S)C=C, C10H16S

27
C10H16S
S -0.094 1.042 2.710
H -1.278 0.528 3.064
H 0.183 1.373 -3.167
C -0.166 -0.751 0.564
C 0.023 0.346 -0.486
H 1.716 2.511 -0.202
H 0.227 -1.691 0.164
H 1.036 -1.439 3.787
H -1.825 -0.210 -1.448
C 0.480 -1.606 2.872
H 3.225 1.688 -0.886
C -0.794 0.002 -1.741
C 2.178 1.628 -0.626
H -2.854 1.489 -2.791
H 1.967 -0.358 -1.247
H 1.571 -0.219 1.702
H -0.181 -3.501 3.487
H -0.773 -2.957 1.828
H -0.351 1.288 -0.079
C -0.195 -2.745 2.716
H -0.388 -0.918 -2.177
C 1.475 0.513 -0.820
H -1.816 2.529 -3.912
H -1.235 -0.900 0.738
C -1.874 1.738 -3.178
C -0.784 1.093 -2.764
C 0.526 -0.474 1.892

Harmonic vibrations (cm^-1): 29, 57, 68, 77, 109, 114, 133, 215, 224, 226, 283, 314, 337, 374, 386, 448, 499, 544, 619, 635, 703, 733, 824, 866, 923, 934, 936, 942, 944, 978, 998, 1005, 1022, 1025, 1026, 1064, 1099, 1107, 1150, 1194, 1220, 1264, 1272, 1283, 1311, 1323, 1326, 1334, 1358, 1367, 1392, 1454, 1457, 1467, 1482, 1492, 1684, 1691, 1693, 2694, 3009, 3013, 3047, 3056, 3064, 3074, 3118, 3140, 3142, 3154, 3158, 3166, 3233, 3234, 3245
Zero-point energy: 608 kJ/mol
Entropy at 298.15 K (vibrations below 60 cm^-1 counted as 60): 488.3 J/(mol K)
Rotational constants (GHz): 1.366, 0.479, 0.447